**Calculated electron affinities of radicals (isolated molecules, 298.15 K, ±2 kJ/mol)**

radical,anion,electron affinity (kJ/mol)
CN(C)C[N]C(=O)CCCl,CN(C)C[N-]C(=O)CCCl,297